Relaxed molecules: calculated positions (Å); atoms in the order of the SMILES, hydrogens last

**C#Cc1cccc(/C=C\c2ccc(F)cc2)c1**

C8=C9 Z: C7 and C10 on the same side

28
C#Cc1cccc(/C=C\c2ccc(F)cc2)c1
C 5.282 1.967 -0.938
C 4.090 1.843 -0.793
C 2.678 1.692 -0.620
C 1.980 2.527 0.259
C 0.607 2.374 0.408
C -0.074 1.390 -0.296
C 0.611 0.536 -1.165
C -0.083 -0.504 -1.945
C -1.064 -1.323 -1.535
C -1.619 -1.465 -0.179
C -2.988 -1.701 -0.020
C -3.554 -1.854 1.240
C -2.725 -1.790 2.343
F -3.258 -1.943 3.566
C -1.361 -1.586 2.230
C -0.815 -1.426 0.964
C 1.985 0.711 -1.332
H 6.331 2.076 -1.066
H 2.516 3.288 0.806
H 0.065 3.030 1.074
H -1.143 1.283 -0.178
H 0.242 -0.601 -2.975
H -1.503 -1.974 -2.283
H -3.621 -1.755 -0.897
H -4.612 -2.027 1.371
H -0.747 -1.563 3.118
H 0.251 -1.276 0.861
H 2.529 0.072 -2.015

**COCCCc1ccc(C)cc1**

28
COCCCc1ccc(C)cc1
C -0.880 -2.731 2.242
O 0.284 -2.522 1.479
C -0.016 -2.428 0.101
C 1.257 -2.120 -0.653
C 1.928 -0.822 -0.189
C 1.031 0.375 -0.326
C 0.306 0.860 0.762
C -0.563 1.937 0.620
C -0.737 2.563 -0.613
C -1.653 3.745 -0.761
C -0.013 2.077 -1.701
C 0.857 1.002 -1.560
H -0.582 -2.797 3.285
H -1.382 -3.659 1.952
H -1.585 -1.902 2.118
H -0.451 -3.372 -0.250
H -0.757 -1.637 -0.060
H 1.014 -2.049 -1.716
H 1.956 -2.949 -0.531
H 2.226 -0.937 0.853
H 2.837 -0.670 -0.774
H 0.421 0.381 1.726
H -1.116 2.294 1.480
H -2.096 3.775 -1.755
H -1.110 4.680 -0.614
H -2.458 3.711 -0.029
H -0.128 2.547 -2.670
H 1.410 0.646 -2.420

**CC#CCCc1ccc(C#N)cc1**

24
CC#CCCc1ccc(C#N)cc1
C -3.498 1.401 0.900
C -2.605 1.039 -0.198
C -1.867 0.749 -1.107
C -0.958 0.364 -2.184
C -0.179 -0.923 -1.861
C 0.719 -0.757 -0.670
C 0.270 -1.069 0.614
C 1.080 -0.866 1.721
C 2.363 -0.343 1.553
C 3.204 -0.127 2.694
N 3.880 0.053 3.617
C 2.829 -0.031 0.274
C 2.007 -0.240 -0.823
H -4.508 1.044 0.713
H -3.150 0.968 1.837
H -3.537 2.483 1.021
H -0.250 1.173 -2.370
H -1.524 0.217 -3.105
H -0.889 -1.731 -1.683
H 0.418 -1.193 -2.734
H -0.726 -1.468 0.744
H 0.729 -1.110 2.714
H 3.825 0.368 0.151
H 2.370 0.000 -1.814

**CP(C)(=O)c1ccc(C(=O)O)cc1**

24
CP(C)(=O)c1ccc(C(=O)O)cc1
C -2.290 -0.349 2.162
P -0.533 -0.727 2.076
C -0.451 -2.514 1.878
O 0.258 -0.204 3.207
C 0.013 -0.055 0.489
C 1.076 0.846 0.508
C 1.545 1.402 -0.677
C 0.947 1.054 -1.886
C 1.408 1.617 -3.180
O 0.926 1.349 -4.252
O 2.436 2.476 -3.044
C -0.117 0.152 -1.913
C -0.582 -0.400 -0.729
H -2.413 0.732 2.205
H -2.697 -0.786 3.073
H -2.829 -0.740 1.301
H -0.840 -2.983 2.781
H -1.025 -2.852 1.017
H 0.592 -2.801 1.753
H 1.523 1.101 1.459
H 2.368 2.100 -0.667
H 2.651 2.775 -3.936
H -0.562 -0.100 -2.865
H -1.409 -1.096 -0.759

**CS(=O)(=O)/C=N\C(=O)CC#N**

C5=N6 Z: S2 and C7 on the same side

17
CS(=O)(=O)/C=N\C(=O)CC#N
C 0.476 2.019 1.166
S -0.545 0.595 1.337
O -1.554 0.855 2.317
O 0.287 -0.570 1.418
C -1.367 0.512 -0.266
N -1.358 -0.505 -1.004
C -0.714 -1.727 -0.720
O -1.301 -2.674 -0.281
C 0.721 -1.843 -1.231
C 1.398 -0.566 -1.414
N 1.895 0.470 -1.540
H -0.157 2.890 1.017
H 1.012 2.104 2.109
H 1.165 1.863 0.339
H -1.909 1.407 -0.561
H 1.258 -2.449 -0.506
H 0.695 -2.381 -2.180

**CO/C(Cc1ccc(C#N)cc1)=N\CN(C)C**

C3=N13 Z: O2 and C14 on the same side

34
CO/C(Cc1ccc(C#N)cc1)=N\CN(C)C
C -1.305 2.456 1.127
O -1.369 1.036 1.212
C -1.158 0.289 0.092
C -0.669 0.961 -1.161
C 0.794 1.340 -1.092
C 1.720 0.479 -0.502
C 3.067 0.809 -0.466
C 3.503 2.011 -1.026
C 4.894 2.357 -0.992
N 6.017 2.640 -0.967
C 2.584 2.879 -1.619
C 1.240 2.538 -1.646
N -1.314 -0.966 0.123
C -1.743 -1.567 1.387
N -1.842 -3.003 1.310
C -2.828 -3.426 0.332
C -0.554 -3.616 1.043
H -2.103 2.846 0.496
H -1.444 2.815 2.141
H -0.339 2.791 0.755
H -1.263 1.844 -1.396
H -0.819 0.239 -1.962
H 1.380 -0.455 -0.076
H 3.784 0.142 -0.010
H 2.927 3.808 -2.050
H 0.529 3.212 -2.105
H -1.036 -1.311 2.179
H -2.719 -1.166 1.670
H -3.791 -2.971 0.566
H -2.940 -4.508 0.381
H -2.553 -3.147 -0.693
H 0.162 -3.309 1.806
H -0.656 -4.700 1.088
H -0.154 -3.346 0.057